Electron affinities of radicals (computed, gas phase, 298.15 K, ±2 kJ/mol):

| radical | anion | electron affinity (kJ/mol) |
| --- | --- | --- |
| O=C(F)[CH]c1ccc([N+](=O)[O-])cc1 | O=C(F)[CH-]c1ccc([N+](=O)[O-])cc1 | 306 |
| [CH2]C(=O)c1coc(C(=O)O)n1 | [CH2-]C(=O)c1coc(C(=O)O)n1 | 250 |
| CC(=O)c1coc(C([O])=O)n1 | CC(=O)c1coc(C(=O)[O-])n1 | 405 |